## Conformers of O=C(O)C/C(S)=N/O, calculated (isolated molecules, atoms numbered as in the SMILES, hydrogens last, from a machine-learned potential, ±0.4 kJ/mol)

conformer,shape,relative energy (kJ/mol)
1,O1-C2-O3-H9 1°; O1-C2-C4-C5 10°; C2-C4-C5-S6 75°; C4-C5-S6-H12 -179°; C5-N7-O8-H13 -179°,0.0
2,O1-C2-O3-H9 1°; O1-C2-C4-C5 -130°; C2-C4-C5-S6 64°; C4-C5-S6-H12 -177°; C5-N7-O8-H13 -179°,0.3
3,O1-C2-O3-H9 -2°; O1-C2-C4-C5 89°; C2-C4-C5-S6 65°; C4-C5-S6-H12 -2°; C5-N7-O8-H13 -180°,3.7
4,O1-C2-O3-H9 -1°; O1-C2-C4-C5 145°; C2-C4-C5-S6 92°; C4-C5-S6-H12 180°; C5-N7-O8-H13 179°,4.5
5,O1-C2-O3-H9 176°; O1-C2-C4-C5 -159°; C2-C4-C5-S6 155°; C4-C5-S6-H12 176°; C5-N7-O8-H13 -179°; hydrogen bond O3-H···N7 1.79 Å,5.0